# Conformers, computed (isolated molecules, atoms numbered as in the SMILES, hydrogens last, ±0.4 kJ/mol)

## O=C([C@@H]1CCCS1)[C@@H]1N[C@@H]2c3cnccc3C[C@@H]2S1

| conformer | shape | energy above the lowest (kJ/mol) |
| --- | --- | --- |
| 1 | O1-C2-C3-C4 7°; O1-C2-C8-N9 16°; hydrogen bond N9-H···O1 2.16 Å | 0.00 |
| 2 | O1-C2-C3-C4 14°; O1-C2-C8-N9 14°; hydrogen bond N9-H···O1 2.16 Å | 4.54 |
| 3 | O1-C2-C3-C4 -96°; O1-C2-C8-N9 23°; hydrogen bond N9-H···O1 2.13 Å | 5.86 |
| 4 | O1-C2-C3-C4 5°; O1-C2-C8-N9 -178° | 14.85 |

## O=C([C@@H]1CCNC1)[C@@H]1CCC[C@@H](Br)C1

| conformer | shape | energy above the lowest (kJ/mol) |
| --- | --- | --- |
| 1 | O1-C2-C3-C4 12°; O1-C2-C8-C9 27°; C2 on C8 equatorial; Br13 on C12 axial | 0.00 |
| 2 | O1-C2-C3-C4 84°; O1-C2-C8-C9 101°; C2 on C8 equatorial; Br13 on C12 axial | 0.64 |
| 3 | O1-C2-C3-C4 42°; O1-C2-C8-C9 121°; C2 on C8 axial; Br13 on C12 equatorial | 1.68 |
| 4 | O1-C2-C3-C4 28°; O1-C2-C8-C9 16°; C2 on C8 axial; Br13 on C12 equatorial | 5.28 |

## O=C([C@@H]1CCNC1)[C@@H]1CCC[C@H](Br)C1

| conformer | shape | energy above the lowest (kJ/mol) |
| --- | --- | --- |
| 1 | O1-C2-C3-C4 13°; O1-C2-C8-C9 31°; C2 on C8 equatorial; Br13 on C12 equatorial | 0.00 |
| 2 | O1-C2-C3-C4 94°; O1-C2-C8-C9 94°; C2 on C8 equatorial; Br13 on C12 equatorial | 0.30 |
| 3 | O1-C2-C3-C4 81°; O1-C2-C8-C9 99°; C2 on C8 equatorial; Br13 on C12 equatorial | 1.46 |
| 4 | O1-C2-C3-C4 40°; O1-C2-C8-C9 -108°; C2 on C8 equatorial; Br13 on C12 equatorial | 3.26 |
| 5 | O1-C2-C3-C4 -119°; O1-C2-C8-C9 63°; C2 on C8 equatorial; Br13 on C12 equatorial | 3.30 |

## O=C([C@@H]1CCNC1)[C@@H]1NC[C@@H]2CCC[C@@H]21

| conformer | shape | energy above the lowest (kJ/mol) |
| --- | --- | --- |
| 1 | O1-C2-C3-C4 31°; O1-C2-C8-N9 19° | 0.00 |
| 2 | O1-C2-C3-C4 -112°; O1-C2-C8-N9 32° | 8.42 |
| 3 | O1-C2-C3-C4 18°; O1-C2-C8-N9 21° | 8.76 |
| 4 | O1-C2-C3-C4 16°; O1-C2-C8-N9 23° | 9.81 |
| 5 | O1-C2-C3-C4 49°; O1-C2-C8-N9 -10° | 10.61 |

## O=C([C@@H]1CCNC1)[C@@H]1NC[C@@H]2CCC[C@H]21

| conformer | shape | energy above the lowest (kJ/mol) |
| --- | --- | --- |
| 1 | O1-C2-C3-C4 19°; O1-C2-C8-N9 14°; hydrogen bond N9-H···O1 2.21 Å | 0.00 |
| 2 | O1-C2-C3-C4 64°; O1-C2-C8-N9 10°; hydrogen bond N9-H···O1 2.21 Å | 0.16 |
| 3 | O1-C2-C3-C4 65°; O1-C2-C8-N9 9°; hydrogen bond N9-H···O1 2.22 Å | 0.68 |
| 4 | O1-C2-C3-C4 33°; O1-C2-C8-N9 140° | 6.18 |
| 5 | O1-C2-C3-C4 69°; O1-C2-C8-N9 4°; hydrogen bond N9-H···O1 2.20 Å | 6.19 |

## O=C([C@@H]1CCNC1)[C@@H]1NC[C@H]2CCC[C@H]21

| conformer | shape | energy above the lowest (kJ/mol) |
| --- | --- | --- |
| 1 | O1-C2-C3-C4 60°; O1-C2-C8-N9 -2° | 0.00 |
| 2 | O1-C2-C3-C4 11°; O1-C2-C8-N9 21° | 4.11 |
| 3 | O1-C2-C3-C4 63°; O1-C2-C8-N9 -1° | 5.31 |
| 4 | O1-C2-C3-C4 17°; O1-C2-C8-N9 -164° | 8.92 |